Bond dissociation enthalpy by substituent (calculated, isolated molecules, 298.15 K, from a machine-learned potential, ±0.5 kcal/mol)

substituent,molecule,product,bond dissociation enthalpy (kcal/mol)
4-methylphenyl,Cc1ccc(CC(=O)OC(C)CN(C)C)cc1,Cc1ccc(CC(=O)OC(C)[CH]N(C)C)cc1 + [H],91.4
H,CC(=O)OC(C)CN(C)C,CC(=O)OC(C)[CH]N(C)C + [H],91.2
4-chlorophenyl,CC(CN(C)C)OC(=O)Cc1ccc(Cl)cc1,CC([CH]N(C)C)OC(=O)Cc1ccc(Cl)cc1 + [H],91.2
formyl,CC(CN(C)C)OC(=O)CC=O,CC([CH]N(C)C)OC(=O)CC=O + [H],91.2
fluoromethyl,CC(CN(C)C)OC(=O)CCF,CC([CH]N(C)C)OC(=O)CCF + [H],90.6
methylsulfonyl,CC(CN(C)C)OC(=O)CS(C)(=O)=O,CC([CH]N(C)C)OC(=O)CS(C)(=O)=O + [H],90.8
dihydroxyboryl,CC(CN(C)C)OC(=O)CB(O)O,CC([CH]N(C)C)OC(=O)CB(O)O + [H],91.8

substituent,molecule,product,bond dissociation enthalpy (kcal/mol)
dimethylamino,CC(C)C1CCN(N(C)C)C1,CC(C)C1[CH]CN(N(C)C)C1 + [H],97.8
cyano,CC(C)C1CCN(C#N)C1,CC(C)C1[CH]CN(C#N)C1 + [H],99.3
acetoxy,CC(=O)ON1CCC(C(C)C)C1,CC(=O)ON1C[CH]C(C(C)C)C1 + [H],98.1
nitro,CC(C)C1CCN([N+](=O)[O-])C1,CC(C)C1[CH]CN([N+](=O)[O-])C1 + [H],98.9
H,CC(C)C1CCNC1,CC(C)C1[CH]CNC1 + [H],97.6
isopropyl,CC(C)C1CCN(C(C)C)C1,CC(C)C1[CH]CN(C(C)C)C1 + [H],97.5
ethynyl,C#CN1CCC(C(C)C)C1,C#CN1C[CH]C(C(C)C)C1 + [H],98.1
aminomethyl,CC(C)C1CCN(CN)C1,CC(C)C1[CH]CN(CN)C1 + [H],97.7
tert-butyl,CC(C)C1CCN(C(C)(C)C)C1,CC(C)C1[CH]CN(C(C)(C)C)C1 + [H],98.0
trifluoromethyl,CC(C)C1CCN(C(F)(F)F)C1,CC(C)C1[CH]CN(C(F)(F)F)C1 + [H],98.2
mercapto,CC(C)C1CCN(S)C1,CC(C)C1[CH]CN(S)C1 + [H],97.9
acetyl,CC(=O)N1CCC(C(C)C)C1,CC(=O)N1C[CH]C(C(C)C)C1 + [H],99.3
methoxycarbonyl,COC(=O)N1CCC(C(C)C)C1,COC(=O)N1C[CH]C(C(C)C)C1 + [H],99.3
methoxy,CON1CCC(C(C)C)C1,CON1C[CH]C(C(C)C)C1 + [H],97.9
hydroxymethyl,CC(C)C1CCN(CO)C1,CC(C)C1[CH]CN(CO)C1 + [H],97.7
acetamido,CC(=O)NN1CCC(C(C)C)C1,CC(=O)NN1C[CH]C(C(C)C)C1 + [H],97.7
vinyl,C=CN1CCC(C(C)C)C1,C=CN1C[CH]C(C(C)C)C1 + [H],98.1
methylsulfonyl,CC(C)C1CCN(S(C)(=O)=O)C1,CC(C)C1[CH]CN(S(C)(=O)=O)C1 + [H],99.3
benzyl,CC(C)C1CCN(Cc2ccccc2)C1,CC(C)C1[CH]CN(Cc2ccccc2)C1 + [H],97.9
amino,CC(C)C1CCN(N)C1,CC(C)C1[CH]CN(N)C1 + [H],97.9

substituent,molecule,product,bond dissociation enthalpy (kcal/mol)
2-thienyl,CCCCc1cccs1,CC[CH]Cc1cccs1 + [H],99.3
carboxy,CCCCC(=O)O,CC[CH]CC(=O)O + [H],99.4
methylthio,CCCCSC,CC[CH]CSC + [H],97.5
cyclopropyl,CCCCC1CC1,CC[CH]CC1CC1 + [H],99.3
tert-butyl,CCCCC(C)(C)C,CC[CH]CC(C)(C)C + [H],98.3
methylsulfinyl,CCCCS(C)=O,CC[CH]CS(C)=O + [H],97.0
2-hydroxyethyl,CCCCCCO,CC[CH]CCCO + [H],99.2
2-furyl,CCCCc1ccco1,CC[CH]Cc1ccco1 + [H],99.7
vinyl,C=CCCCC,C=CC[CH]CC + [H],99.3
mercapto,CCCCS,CC[CH]CS + [H],97.7
dimethylamino,CCCCN(C)C,CC[CH]CN(C)C + [H],98.5
H,CCCC (butane),C[CH]CC + [H],98.7
phosphonooxy,CCCCOP(=O)(O)O,CC[CH]COP(=O)(O)O + [H],100.0
2-oxopropyl,CCCCCC(C)=O,CC[CH]CCC(C)=O + [H],99.0